**Proton affinities, computed (gas phase, 298.15 K, ±2 kJ/mol)**

CSC1CC(C(N)=O)CO1:

| ion formed | atom | proton affinity (kJ/mol) |
| --- | --- | --- |
| CSC1CC(C(N)=[OH+])CO1 | O | 905 |
| C[SH+]C1CC(C(N)=O)CO1 | S | 875 |

COC(=O)C(O)C(=O)OCC(F)(F)F:

| ion formed | atom | proton affinity (kJ/mol) |
| --- | --- | --- |
| COC(=[OH+])C(O)C(=O)OCC(F)(F)F | O | 831 |
| COC(=O)C(O)C(=[OH+])OCC(F)(F)F | O | 820 |
| COC(=O)C([OH2+])C(=O)OCC(F)(F)F | O | 802 |
| C[OH+]C(=O)C(O)C(=O)OCC(F)(F)F | O | 750 |

CCCOC(=O)C(N)C(N)=O:

| ion formed | atom | proton affinity (kJ/mol) |
| --- | --- | --- |
| CCCOC(=O)C([NH3+])C(N)=O | N | 937 |
| CCCOC(=O)C(N)C(N)=[OH+] | O | 918 |

CCCOC(=O)C(N)NC(C)=O:

| ion formed | atom | proton affinity (kJ/mol) |
| --- | --- | --- |
| CCCOC(=O)C([NH3+])NC(C)=O | N | 934 |
| CCCOC(=O)C(N)NC(C)=[OH+] | O | 932 |

c1noc2c1CCCN2:

| ion formed | atom | proton affinity (kJ/mol) |
| --- | --- | --- |
| c1[nH+]oc2c1CCCN2 | N | 930 |
| c1noc2c1CCC[NH2+]2 | N | 858 |

O=C(CBr)OCCO:

| ion formed | atom | proton affinity (kJ/mol) |
| --- | --- | --- |
| OCCOC(=[OH+])CBr | O | 850 |
| O=C(CBr)[OH+]CCO | O | 768 |